## Computed conformers of C=CO[C@H](/C=C\B(O)O)CCO (gas phase, atoms numbered as in the SMILES, hydrogens last, from a machine-learned potential, ±0.4 kJ/mol)

| conformer | shape | energy above the lowest (kJ/mol) |
| --- | --- | --- |
| 1 | C1-C2-O3-C4 2°; C2-O3-C4-C5 -72°; O3-C4-C5-C6 -43°; C5-C6-B7-O8 -169°; C6-B7-O8-H19 180° | 0.0 |
| 2 | C1-C2-O3-C4 -157°; C2-O3-C4-C5 -169°; O3-C4-C5-C6 71°; C5-C6-B7-O8 150°; C6-B7-O8-H19 178° | 19.9 |
| 3 | C1-C2-O3-C4 -3°; C2-O3-C4-C5 -155°; O3-C4-C5-C6 -2°; C5-C6-B7-O8 -99°; C6-B7-O8-H19 -175° | 22.1 |
| 4 | C1-C2-O3-C4 5°; C2-O3-C4-C5 -80°; O3-C4-C5-C6 -28°; C5-C6-B7-O8 111°; C6-B7-O8-H19 176° | 26.8 |